Conformers of C#C[C@@H]1C[C@@H](C[C@H](O)COc2cnsn2)CSC[C@H]1C(N)=O (calculated, gas phase, atoms numbered as in the SMILES, hydrogens last, ±0.004 eV)

conformer	shape	relative energy (eV)
1	C4-C5-C6-C7 -69°; C5-C6-C7-O8 -64°; C6-C7-O8-H31 85°; C6-C7-C9-O10 -51°; C7-C9-O10-C11 -75°	0.000
2	C4-C5-C6-C7 -167°; C5-C6-C7-O8 -175°; C6-C7-O8-H31 -79°; C6-C7-C9-O10 31°; C7-C9-O10-C11 75°; hydrogen bond O8-H···N15 1.99 Å	0.029
3	C4-C5-C6-C7 -79°; C5-C6-C7-O8 -62°; C6-C7-O8-H31 -81°; C6-C7-C9-O10 32°; C7-C9-O10-C11 74°; hydrogen bond O8-H···N15 1.97 Å	0.061
4	C4-C5-C6-C7 -78°; C5-C6-C7-O8 -63°; C6-C7-O8-H31 -70°; C6-C7-C9-O10 63°; C7-C9-O10-C11 177°	0.070
5	C4-C5-C6-C7 -61°; C5-C6-C7-O8 71°; C6-C7-O8-H31 69°; C6-C7-C9-O10 -167°; C7-C9-O10-C11 79°	0.117